Bond dissociation enthalpies of Nc1cccc(S(=O)(=O)NCC(=O)O)c1, computed (gas phase, 298.15 K, machine-learned potential, ±0.6 kcal/mol)

bond	radicals formed	bond dissociation enthalpy (kcal/mol)
C-H	Nc1cc[c]c(S(=O)(=O)NCC(=O)O)c1 + [H] (hydrogen atom)	115.4
C-H	Nc1[c]c(S(=O)(=O)NCC(=O)O)ccc1 + [H] (hydrogen atom)	114.7
C-H	Nc1[c]ccc(S(=O)(=O)NCC(=O)O)c1 + [H] (hydrogen atom)	113.5
C-H	Nc1c[c]cc(S(=O)(=O)NCC(=O)O)c1 + [H] (hydrogen atom)	112.9
O-H	Nc1cccc(S(=O)(=O)NCC([O])=O)c1 + [H] (hydrogen atom)	111.3
C-O	Nc1cccc(S(=O)(=O)NC[C]=O)c1 + [OH] (hydroxyl radical)	110.1
C-N	[NH2] (amino radical) + O=C(O)CNS(=O)(=O)c1c[c]ccc1	105.4
N-H	Nc1cccc(S(=O)(=O)[N]CC(=O)O)c1 + [H] (hydrogen atom)	104.8
N-H	[NH]c1cccc(S(=O)(=O)NCC(=O)O)c1 + [H] (hydrogen atom)	92.8
C-C	[CH2]NS(=O)(=O)c1cccc(N)c1 + O=[C]O	87.7
C-H	Nc1cccc(S(=O)(=O)N[CH]C(=O)O)c1 + [H] (hydrogen atom)	86.9
C-S	Nc1c[c]ccc1 + O=C(O)CN[S](=O)=O	86.3
C-N	[NH]S(=O)(=O)c1cccc(N)c1 + [CH2]C(=O)O	85.3
N-S	Nc1cccc([S](=O)=O)c1 + [NH]CC(=O)O	74.1